Electron affinities of radicals, computed (gas phase, 298.15 K, machine-learned potential, ±0.5 kcal/mol)

radical                 anion                    electron affinity (kcal/mol)
CC(C)(C)C1C[C](C=O)CO1  CC(C)(C)C1C[C-](C=O)CO1  43.6